Isomers (computed, isolated molecules, 298.15 K, ±0.01 eV)

C10H8N2S:

isomer,enthalpy above the lowest of these (eV)
C(=C\c1cnsn1)/c1ccccc1,0.000
C(=C/c1cnsn1)/c1ccccc1,0.130

C5H8O3:

isomer,enthalpy above the lowest of these (eV)
O=C1OCC[C@@H]1CO,0.059
C=C(O)CCC(=O)O,0.000
C=C[C@@H](O)CC(=O)O,0.272

C7H11NO4:

isomer,enthalpy above the lowest of these (eV)
CC(=O)NC(=O)/C=C/[C@@H](O)CO,0.000
CC(=O)NC(=O)/C=C\[C@@H](O)CO,0.010